## Enthalpies of isomers, calculated (isolated molecules, 298.15 K, machine-learned potential, ±0.4 kcal/mol)

### C10H15N3O4S

isomer	enthalpy above the lowest of these (kcal/mol)
O=S(=O)(N[C@H]1OCC[C@@H]2CCO[C@@H]21)c1ncc[nH]1	3.5
O=S(=O)(N[C@H]1OCC[C@@H]2CCO[C@H]21)c1ncc[nH]1	4.4
O=S(=O)(N[C@H]1OCC[C@H]2CCO[C@H]21)c1ncc[nH]1	0.0
O=S(=O)(N[C@H]1OCC[C@H]2CCO[C@@H]21)c1ncc[nH]1	4.7

### C9H14O

isomer	enthalpy above the lowest of these (kcal/mol)
C=C[C@H]1C[C@H](C2CC2)CO1	24.1
C#C[C@H]1C[C@@H](C)CC[C@@H]1O	12.5
CC(=O)C/C=C/C1CCC1	12.3
CC(=O)C=C=CCC(C)C	13.6
CC/C=C/C=C/C=C/OC	22.3
C=COC/C=C/C1CCC1	36.3
C1C[C@H]2C[C@@H]3OCC[C@]23C1	0.0
C#C[C@H]1CCCC[C@@H]1OC	26.7